**Geometry and vibrations (calculated, gas phase, Å, at the energy minimum)**

C#C[C@H]1N[C@H](C)CC[C@](Cl)(C=O)[C@H]1/N=C\CC(=O)c1nnns1, C14H16ClN5O2S

Frequencies (harmonic, cm-1): 20, 31, 32, 43, 62, 67, 90, 103, 106, 115, 143, 167, 177, 191, 214, 233, 246, 257, 267, 276, 306, 312, 345, 360, 378, 397, 439, 458, 486, 516, 522, 532, 542, 550, 616, 645, 657, 658, 661, 668, 693, 722, 736, 760, 764, 811, 854, 866, 901, 929, 931, 938, 956, 976, 1015, 1021, 1038, 1053, 1068, 1072, 1076, 1092, 1129, 1146, 1170, 1195, 1206, 1210, 1236, 1247, 1280, 1285, 1316, 1323, 1331, 1350, 1363, 1376, 1386, 1388, 1408, 1410, 1418, 1422, 1457, 1461, 1482, 1489, 1499, 1507, 1521, 1704, 1756, 1776, 2162, 2950, 2960, 3029, 3036, 3039, 3074, 3080, 3082, 3085, 3089, 3103, 3111, 3123, 3166, 3460, 3531
Zero-point energy: 775 kJ/mol
Entropy at 298.15 K (vibrations below 60 cm^-1 counted as 60): 658.2 J/(mol K)
Rotational constants (GHz): 0.337, 0.161, 0.134

39
C#C[C@H]1N[C@H](C)CC[C@](Cl)(C=O)[C@H]1/N=C\CC(=O)c1nnns1
C 1.6703 -2.8318 1.8853
C 0.9815 -1.9581 1.4200
C 0.1385 -0.8583 0.9253
N 0.3688 0.4290 1.5778
C 1.7416 0.9061 1.6864
C 1.7212 2.1785 2.5154
C 2.3446 1.1733 0.3102
C 2.6733 -0.0957 -0.4774
C 1.5197 -0.6837 -1.2962
Cl 2.0350 -2.3283 -1.8139
C 1.4517 0.0830 -2.6139
O 0.5395 0.7948 -2.9489
C 0.1467 -0.6752 -0.6064
N -0.7017 -1.6999 -1.1851
C -1.7398 -1.4105 -1.8534
C -2.3217 -0.0611 -2.2296
C -3.7358 0.0306 -1.7220
O -4.7211 -0.0995 -2.4124
C -3.9027 0.2656 -0.2559
N -2.9009 0.3445 0.5838
N -3.3359 0.5420 1.8501
N -4.6100 0.6169 1.9863
S -5.3962 0.4393 0.5241
H 2.2735 -3.6175 2.2677
H -0.8953 -1.1163 1.1546
H -0.0495 0.4000 2.4987
H 2.3839 0.1664 2.1878
H 1.1300 2.9447 2.0142
H 1.2811 1.9965 3.4963
H 2.7320 2.5552 2.6650
H 3.2792 1.7151 0.4653
H 1.6825 1.8384 -0.2515
H 3.0250 -0.8679 0.2057
H 3.4927 0.0934 -1.1753
H 2.3447 -0.0529 -3.2469
H -0.2397 0.3352 -0.7475
H -2.3138 -2.2584 -2.2268
H -1.7266 0.7589 -1.8412
H -2.3660 0.0075 -3.3159

C#C[C@H]1N[C@H](F)c2sc(C(C)=O)nc2[C@H]1C, C11H11FN2OS

Frequencies (harmonic, cm-1): 50, 54, 91, 97, 110, 115, 137, 147, 192, 208, 233, 272, 290, 303, 331, 390, 410, 461, 472, 497, 562, 592, 622, 633, 635, 647, 651, 678, 706, 740, 754, 817, 888, 924, 939, 954, 1028, 1044, 1059, 1080, 1095, 1115, 1137, 1178, 1229, 1263, 1304, 1312, 1355, 1364, 1370, 1379, 1402, 1409, 1435, 1464, 1474, 1479, 1502, 1504, 1511, 1577, 1749, 2182, 3000, 3048, 3057, 3065, 3106, 3130, 3132, 3134, 3173, 3460, 3570
Zero-point energy: 535 kJ/mol
Entropy at 298.15 K (vibrations below 60 cm^-1 counted as 60): 521.9 J/(mol K)
Rotational constants (GHz): 0.987, 0.300, 0.243

27
C#C[C@H]1N[C@H](F)c2sc(C(C)=O)nc2[C@H]1C
C 1.1429 -0.3208 4.4788
C 0.7021 -0.5301 3.3776
C 0.1635 -0.7971 2.0464
N -1.2985 -0.6471 2.0708
C -1.9514 -1.1821 0.9371
F -1.9365 -2.5980 0.9289
C -1.2557 -0.7072 -0.2930
S -1.8572 -0.8333 -1.8868
C -0.4169 -0.0642 -2.4399
C -0.2252 0.1806 -3.8932
C 1.0647 0.8254 -4.3039
O -1.0965 -0.1430 -4.6727
N 0.4477 0.2582 -1.5130
C -0.0231 -0.1119 -0.2848
C 0.7413 0.1475 0.9764
C 0.6651 1.6217 1.3618
H 1.5347 -0.1357 5.4481
H 0.4384 -1.8224 1.7718
H -1.6981 -1.0002 2.9281
H -3.0057 -0.9148 0.9592
H 1.0823 0.9275 -5.3838
H 1.9041 0.2236 -3.9595
H 1.1587 1.7990 -3.8250
H 1.7835 -0.1312 0.8105
H 1.2809 1.8223 2.2364
H -0.3634 1.8978 1.5885
H 1.0182 2.2353 0.5351

C#C[C@H]1N[C@@H](F)c2sc(C(C)=O)nc2[C@H]1C, C11H11FN2OS

Frequencies (harmonic, cm-1): 42, 52, 87, 109, 112, 114, 144, 146, 193, 226, 240, 242, 288, 324, 350, 388, 420, 470, 482, 505, 524, 560, 597, 635, 648, 654, 660, 663, 702, 732, 741, 844, 894, 943, 948, 952, 986, 1030, 1044, 1067, 1097, 1144, 1157, 1181, 1223, 1273, 1291, 1314, 1338, 1360, 1373, 1392, 1402, 1418, 1438, 1465, 1475, 1478, 1498, 1509, 1512, 1575, 1748, 2168, 3030, 3047, 3057, 3070, 3088, 3125, 3130, 3144, 3172, 3461, 3573
Zero-point energy: 535 kJ/mol
Entropy at 298.15 K (vibrations below 60 cm^-1 counted as 60): 519.7 J/(mol K)
Rotational constants (GHz): 0.848, 0.350, 0.287

27
C#C[C@H]1N[C@@H](F)c2sc(C(C)=O)nc2[C@H]1C
C -1.9626 -0.8989 2.8534
C -1.8842 -1.1981 1.6888
C -1.7945 -1.5819 0.2698
N -2.6644 -0.8070 -0.6197
C -2.4667 0.5965 -0.6681
F -3.0652 1.2728 0.4135
C -1.0068 0.8944 -0.6632
S -0.3197 2.4418 -0.8809
C 1.2371 1.7200 -0.7268
C 2.4548 2.5648 -0.8240
C 3.7730 1.8680 -0.6617
O 2.3423 3.7561 -1.0253
N 1.2471 0.4279 -0.5222
C -0.0317 -0.0491 -0.4801
C -0.3548 -1.4966 -0.2644
C 0.6555 -2.1991 0.6284
H -2.0415 -0.6144 3.8733
H -2.1181 -2.6198 0.1844
H -3.6406 -1.0232 -0.4821
H -2.9692 0.9964 -1.5477
H 3.8569 1.0591 -1.3853
H 3.8272 1.4133 0.3266
H 4.5734 2.5883 -0.7937
H -0.3714 -1.9860 -1.2428
H 0.7040 -1.7245 1.6065
H 0.3761 -3.2437 0.7655
H 1.6439 -2.1572 0.1780